**Computed heats of reaction (gas phase, 298.15 K, ±0.02 to 0.05 eV)**

reaction: ΔH (eV)
- CCc1cc(CO)on1 + ClCl (chlorine) ⇌ CCc1noc(CO)c1Cl + Cl (hydrogen chloride): -1.134
- CCc1cc(CO)on1 + C (methane) ⇌ CC (ethane) + Cc1cc(CO)on1: 0.089
- CCc1cccc(OCS(C)(=O)=O)c1 + ClCl (chlorine) ⇌ CC(Cl)c1cccc(OCS(C)(=O)=O)c1 + Cl (hydrogen chloride): -1.316
- CCc1cccc(OCS(C)(=O)=O)c1 + O[N+](=O)[O-] (nitric acid) ⇌ CCc1cc(OCS(C)(=O)=O)cc([N+](=O)[O-])c1 + O (water): -1.304
- COC(C)(NC(C)=O)OC + O (water) ⇌ CC(=O)O (acetic acid) + COC(C)(N)OC: 0.087
- COC(C)(NC(C)=O)OC + C (methane) ⇌ CC (ethane) + COC(NC(C)=O)OC: 0.268
- Nc1nccc(C2CC2)n1 + ClCl (chlorine) ⇌ Nc1nc(Cl)cc(C2CC2)n1 + Cl (hydrogen chloride): -1.369
- Nc1nccc(C2CC2)n1 + O[N+](=O)[O-] (nitric acid) ⇌ Nc1nc(C2CC2)cc([N+](=O)[O-])n1 + O (water): -1.231
- C=CCNC(=O)OC[N+](=O)[O-] + Br (hydrogen bromide) ⇌ CC(Br)CNC(=O)OC[N+](=O)[O-]: -0.883
- C=CCNC(=O)OC[N+](=O)[O-] + Br (hydrogen bromide) ⇌ O=C(NCCCBr)OC[N+](=O)[O-]: -0.729
- OCCCCCCBr + ClCl (chlorine) ⇌ OC(Cl)CCCCCBr + Cl (hydrogen chloride): -1.508
- OCCCCCCBr + ClCl (chlorine) ⇌ OCCCCC(Cl)CBr + Cl (hydrogen chloride): -1.325
- C#CBCC(C)=O + C#N (hydrogen cyanide) ⇌ C#CBCC(C)(O)C#N: -0.472
- C#CBCC(C)=O + [H][H] (hydrogen) ⇌ C=CBCC(C)=O: -1.545
- CC(NCC1CCc2sccc21)c1nn[nH]n1 + O[N+](=O)[O-] (nitric acid) ⇌ CC(NCC1CCc2sc([N+](=O)[O-])cc21)c1nn[nH]n1 + O (water): -1.235
- N#CC1(CNc2csnn2)CCC(C=O)C1 + [H][H] (hydrogen) ⇌ N#CC1(CNc2csnn2)CCC(CO)C1: -0.710
- N#CC1(CNc2csnn2)CCC(C=O)C1 + O[N+](=O)[O-] (nitric acid) ⇌ N#CC1(CNc2nnsc2[N+](=O)[O-])CCC(C=O)C1 + O (water): -1.096
- NNc1c(C=Nc2ccnnc2)ccc(N)c1C(=O)O ⇌ NNc1cc(N)ccc1C=Nc1ccnnc1 + O=C=O (carbon dioxide): -0.332
- NNc1c(C=Nc2ccnnc2)ccc(N)c1C(=O)O + C (methane) ⇌ Cc1c(N)ccc(C=Nc2ccnnc2)c1NN + O=CO (formic acid): 0.498
- CCOCCc1ccccc1 + ClCl (chlorine) ⇌ CCOCCc1ccc(Cl)cc1 + Cl (hydrogen chloride): -1.282
- CCOCCc1ccccc1 + C (methane) ⇌ CCOC + CCc1ccccc1 (ethylbenzene): 0.255
- CC(C)C1CN(N)CCO1 + C (methane) ⇌ CC (ethane) + CCC1CN(N)CCO1: -0.012
- CC(C)C1CN(N)CCO1 + ClCl (chlorine) ⇌ CC(C)C1CN(N)C(Cl)CO1 + Cl (hydrogen chloride): -1.651